**Conformers of N#Cc1ccc(C[C@](O)(C#N)C=O)cc1 (computed, gas phase, atoms numbered as in the SMILES, hydrogens last, from a machine-learned potential, ±0.1 kcal/mol)**

conformer,shape,relative energy (kcal/mol)
1,C5-C6-C7-C8 -100°; C6-C7-C8-O9 -65°; C7-C8-O9-H20 127°; C7-C8-C12-O13 -123°; hydrogen bond O9-H···O13 2.02 Å,0.00
2,C5-C6-C7-C8 94°; C6-C7-C8-O9 62°; C7-C8-O9-H20 127°; C7-C8-C12-O13 -121°; hydrogen bond O9-H···O13 2.03 Å,0.19
3,C5-C6-C7-C8 -83°; C6-C7-C8-O9 -179°; C7-C8-O9-H20 124°; C7-C8-C12-O13 -116°; hydrogen bond O9-H···O13 2.01 Å,0.38
4,C5-C6-C7-C8 -91°; C6-C7-C8-O9 59°; C7-C8-O9-H20 -59°; C7-C8-C12-O13 24°,1.83